## Isomers (calculated, isolated molecules, 298.15 K)

### C7H10O3 (±1.9 kJ/mol)

isomer	relative enthalpy (kJ/mol)
CC(C)(C)C(=O)C(=O)C=O	0.0
COC(=O)C(=O)C1CCC1	11.1
C=CCOC(=O)[C@@H](O)C=C	31.3
C#CCOC(=O)[C@@H](O)CC	79.8
C#C[C@@H](O)C(=O)OCCC	85.4
COCC(=O)C(=O)C1CC1	91.3

### C11H19N5O4Si (±1.3 kJ/mol)

isomer	relative enthalpy (kJ/mol)
C[Si](C)(C)N(C(=O)[C@@H]1OC[C@@H]2CCN[C@@H]2O1)c1nnon1	0.0
C[Si](C)(C)N(C(=O)[C@@H]1OC[C@H]2CCN[C@H]2O1)c1nnon1	14.4
C[Si](C)(C)N(C(=O)[C@@H]1OC[C@H]2CCN[C@@H]2O1)c1nnon1	35.0
C[Si](C)(C)N(C(=O)[C@@H]1OC[C@@H]2CCN[C@H]2O1)c1nnon1	53.2

### C9H17NS (±0.9 kJ/mol)

isomer	relative enthalpy (kJ/mol)
C1C[C@@H]2CCNCSC[C@H]2C1	0.0
C1C[C@@H]2CCNCSC[C@@H]2C1	2.3

### C13H13NO2 (±1.1 kJ/mol)

isomer	relative enthalpy (kJ/mol)
C#CC/C=C/C(=O)OCc1ccc(N)cc1	0.0
C#CC/C=C\C(=O)OCc1ccc(N)cc1	7.8

### C7H10F4O (±0.9 kJ/mol)

isomer	relative enthalpy (kJ/mol)
FC(F)(F)O[C@H]1CC[C@H](F)CC1	0.0
FC(F)(F)O[C@H]1CC[C@@H](F)CC1	1.9

### C7H7N3O2 (±0.9 kJ/mol)

isomer	relative enthalpy (kJ/mol)
CC(=O)/C(=N/O)c1cnccn1	0.0
CC(=O)/C(=N\O)c1cnccn1	11.2

### C9H19NO2S (±2 kJ/mol)

isomer	relative enthalpy (kJ/mol)
CC[C@@H]1CC[C@@H](N)[C@H](S(C)(=O)=O)C1	0.0
COC[C@@H](C)C[C@@]1(OC)CNSC1	162.3

### C12H15N5O (±3 kJ/mol)

isomer	relative enthalpy (kJ/mol)
C[C@@H](CNC(=O)n1cnnc1)c1cccc(N)c1	0.0
N#Cc1ncc([C@@H](O)[C@]23CCN[C@H]2CCN3)cn1	105.4
OCc1nnn(CCc2cccc3c2NCC3)n1	129.5
CC(=O)Nc1cnc(C#CN2CCCNC2)nc1	205.7